# Calculated bonds broken and formed (gas phase, 298.15 K, bond dissociation enthalpies in kcal/mol, from a machine-learned potential, ±0.4 kcal/mol)

C#CC#[N+][O-] + [H][H] → C#[N+][O-] + C#C
Broken: C-C in C#CC#[N+][O-] 130.9, H-H in [H][H] 104.1
Formed: C-H in C#[N+][O-] 104.7, C-H in C#C 133.2
ΔH = 235.0 - 237.9 = -2.9 kcal/mol

C#[N+][O-] + C → CC#[N+][O-] + [H][H]
Broken: C-H in C#[N+][O-] 104.7, C-H in C 104.7
Formed: C-C in CC#[N+][O-] 97.4, H-H in [H][H] 104.1
ΔH = 209.4 - 201.5 = 7.9 kcal/mol

C=CCC#[N+][O-] + ClCl → Cl + C=CC(Cl)C#[N+][O-]
Broken: H-C in C=CCC#[N+][O-] 77.9, Cl-Cl in ClCl 57.8
Formed: H-Cl in Cl 103.0, C-Cl in C=CC(Cl)C#[N+][O-] 56.8
ΔH = 135.7 - 159.8 = -24.1 kcal/mol